Calculated enthalpies of isomers (gas phase, 298.15 K)

**C16H24ClN3O3 (±0.3 kcal/mol)**

| isomer | ΔH relative to the lowest isomer listed (kcal/mol) |
| --- | --- |
| C=C[C@@]1(O)C[C@@H](N(CCl)c2ccccc2)[C@@](O)(OCCNN)C1 | 0.0 |
| C=C[C@@]1(O)C[C@H](N(CCl)c2ccccc2)[C@@](O)(OCCNN)C1 | 0.0 |
| C=C[C@@]1(O)C[C@@H](N(CCl)c2ccccc2)[C@](O)(OCCNN)C1 | 0.8 |
| C=C[C@@]1(O)C[C@H](N(CCl)c2ccccc2)[C@](O)(OCCNN)C1 | 5.0 |

**C5H9F2NO2 (±0.5 kcal/mol)**

| isomer | ΔH relative to the lowest isomer listed (kcal/mol) |
| --- | --- |
| O=CN(CCO)CC(F)F | 0.0 |
| COCC(=N)OCC(F)F | 19.6 |
| O=N[C@@H](CCO)CC(F)F | 53.3 |

**C6H11BO3 (±0.2 kcal/mol)**

| isomer | ΔH relative to the lowest isomer listed (kcal/mol) |
| --- | --- |
| C=C[C@@H](C)O/C=C\B(O)O | 0.0 |
| C=C[C@@H](C)O/C=C/B(O)O | 1.6 |

**C6H11NO2 (±0.19 kcal/mol)**

| isomer | ΔH relative to the lowest isomer listed (kcal/mol) |
| --- | --- |
| COC[C@@H]1C[C@H]1C(N)=O | 0.0 |
| COC[C@@H]1C[C@@H]1C(N)=O | 1.7 |

**C6H7F2N (±0.19 kcal/mol)**

| isomer | ΔH relative to the lowest isomer listed (kcal/mol) |
| --- | --- |
| N#CCC/C=C/C(F)F | 0.0 |
| N#CCC/C=C\C(F)F | 2.3 |

**C14H13NO2 (±0.3 kcal/mol)**

| isomer | ΔH relative to the lowest isomer listed (kcal/mol) |
| --- | --- |
| O=C(Cc1ccco1)/N=C/Cc1ccccc1 | 0.0 |
| O=C(Cc1ccco1)/N=C\Cc1ccccc1 | 1.3 |